**Tautomers, computed (isolated molecules, 298.15 K, from a machine-learned potential, ±1.5 kJ/mol)**

tautomer A      tautomer B      ΔH (A to B) (kJ/mol)  ΔG (A to B) (kJ/mol)
COCC(=S)C(=O)O  COC=C(S)C(=O)O  -41.5                 -44.3
COCC(=S)CC#N    COCC(S)=CC#N    -16.3                 -15.1
COCC(=S)CC#N    COC=C(S)CC#N    -10.5                 -13.3
COCC(C)=S       C=C(S)COC       3.7                   5.3
COCC(C)=S       COC=C(C)S       -11.3                 -12.9